# Bond strengths of C#CCSCCl (calculated, gas phase, 298.15 K, machine-learned potential, ±0.4 kcal/mol)

bond: radicals formed | bond dissociation enthalpy (kcal/mol)
C-C: [C]#C + [CH2]SCCl | 118.0
C-S: C#C[CH2] + [S]CCl | 63.4
C-S: C#CC[S] + [CH2]Cl | 73.3
C-Cl: C#CCS[CH2] + chlorine atom, [Cl] | 77.2
C-H: [C]#CCSCCl + hydrogen atom, [H] | 133.5
C-H: C#C[CH]SCCl + hydrogen atom, [H] | 84.8
C-H: C#CCS[CH]Cl + hydrogen atom, [H] | 93.9